**Bridge cut from germanium, Ge46H64, heated, 1.5 ps at each temperature, calculated**

| temperature (K) | bonds left from before heating | pieces | outcome |
| --- | --- | --- | --- |
| 300 | 100% | 1 | holds its shape |
| 700 | 100% | 1 | holds its shape |
| 1100 | 100% | 1 | holds its shape |
| 1600 | 100% | 1 | holds its shape |
| 2200 | 100% | 1 | holds its shape |

---

**Rocket cut from silicon carbide, C20H46Si19, heated, 1.5 ps at each temperature**

temperature (K),bonds left from before heating,pieces,outcome
300,100%,1,holds its shape
700,100%,1,holds its shape
1100,100%,1,holds its shape
1600,100%,1,holds its shape
2200,100%,1,holds its shape

---

**Stick-man cut from table salt, Na24Cl24, heated, 1.5 ps at each temperature**

| temperature (K) | bonds left from before heating | pieces | outcome |
| --- | --- | --- | --- |
| 300 | 100% | 1 | bends but holds |
| 700 | 98% | 1 | bends but holds |
| 1100 | 77% | 1 | rearranges |
| 1600 | 53% | 1 | loses its order |
| 2200 | 36% | 1 | loses its order |

---

**Wagon cut from silicon carbide, C9H30Si9, heated, 1.5 ps at each temperature**

| temperature (K) | bonds left from before heating | pieces | outcome |
| --- | --- | --- | --- |
| 300 | 100% | 1 | holds its shape |
| 700 | 100% | 1 | holds its shape |
| 1100 | 100% | 1 | bends but holds |
| 1600 | 100% | 1 | holds its shape |
| 2200 | 100% | 1 | bends but holds |

Relaxed (Å):
Si -6.51 -5.83 -0.69
Si -6.65 -0.13 2.46
Si -6.64 1.61 0.93
C -5.55 -6.86 -1.93
C -5.33 -4.77 0.28
C -5.62 -0.88 1.02
C -5.75 0.25 -0.09
C -5.62 0.57 3.87
C -5.44 2.82 1.74
Si -4.46 -5.83 -3.05
Si -4.27 -3.67 -0.80
Si -3.97 -1.59 1.54
Si -4.31 0.86 -1.12
Si -4.69 2.10 3.31
Si -4.12 3.46 0.59
C -3.35 -4.74 -2.01
C -3.12 -2.61 0.22
C -3.20 2.01 -0.16
H -7.46 -4.96 -1.42
H -7.30 -6.71 0.20
H -7.75 -0.99 2.93
H -7.72 2.33 0.22
H -6.23 -7.46 -2.53
H -4.91 -7.55 -1.37
H -5.90 -4.16 1.00
H -4.67 -5.42 0.87
H -6.19 -1.75 0.68
H -6.49 -0.09 -0.82
H -6.32 0.86 4.67
H -4.94 -0.17 4.30
H -6.05 3.68 2.05
H -3.66 -6.71 -3.93
H -5.31 -4.98 -3.91
H -5.17 -2.77 -1.56
H -3.07 -0.50 2.00
H -4.24 -2.46 2.71
H -3.52 -0.25 -1.70
H -4.91 1.62 -2.24
H -4.71 3.14 4.37
H -3.27 1.75 3.06
H -3.19 4.34 1.32
H -4.73 4.25 -0.50
H -2.65 -5.38 -1.45
H -2.74 -4.11 -2.67
H -2.38 -3.25 0.72
H -2.57 -1.95 -0.45
H -2.69 1.46 0.64
H -2.42 2.39 -0.83